Electron affinities of radicals (computed, gas phase, 298.15 K, ±2 kJ/mol)

radical,anion,electron affinity (kJ/mol)
CCOC(=O)N[CH]C=O,CCOC(=O)N[CH-]C=O,171.2
CCOC(=O)[N]CC=O,CCOC(=O)[N-]CC=O,300.6